**Computed enthalpies of homolysis (isolated molecules, 298.15 K, some bonds left out, ±0.5 kcal/mol)**

C=CC(NC(C)=O)OC(C)=N

bond,radicals formed,enthalpy of homolysis (kcal/mol)
C-C,[CH]=C (vinyl radical) + CC(=N)O[CH]NC(C)=O,98.2
C-N,C=C[CH]OC(C)=N + CC([NH])=O,81.7
C-N,C=CC([NH])OC(C)=N + C[C]=O (acetyl radical),96.7
C-C,C=CC(N[C]=O)OC(C)=N + [CH3] (methyl radical),87.6
C-O,C=C[CH]NC(C)=O + CC(=N)[O],62.1
C-O,C=CC([O])NC(C)=O + C[C]=N,97.6
C-C,C=CC(NC(C)=O)O[C]=N + [CH3] (methyl radical),94.9
C-H,[CH]=CC(NC(C)=O)OC(C)=N + [H] (hydrogen atom),111.2
C-H,C=[C]C(NC(C)=O)OC(C)=N + [H] (hydrogen atom),110.1
C-H,C=C[C](NC(C)=O)OC(C)=N + [H] (hydrogen atom),83.4
C-H,[CH2]C(=O)NC(C=C)OC(C)=N + [H] (hydrogen atom),97.9
C-H,[CH2]C(=N)OC(C=C)NC(C)=O + [H] (hydrogen atom),96.4
N-H,C=CC(NC(C)=O)OC(C)=[N] + [H] (hydrogen atom),98.6

CSCC(=O)Oc1ccccc1

bond,radicals formed,enthalpy of homolysis (kcal/mol)
C-S,[CH3] (methyl radical) + O=C(C[S])Oc1ccccc1,75.4
C-S,C[S] + [CH2]C(=O)Oc1ccccc1,68.5
C-O,CSC[C]=O + [O]c1ccccc1 (phenoxy radical),75.9
C-O,CSCC([O])=O + [c]1ccccc1 (phenyl radical),97.8
C-H,[CH2]SCC(=O)Oc1ccccc1 + [H] (hydrogen atom),94.7
C-H,CS[CH]C(=O)Oc1ccccc1 + [H] (hydrogen atom),85.9
C-H,CSCC(=O)Oc1[c]cccc1 + [H] (hydrogen atom),114.0
C-H,CSCC(=O)Oc1c[c]ccc1 + [H] (hydrogen atom),113.0
C-H,CSCC(=O)Oc1cc[c]cc1 + [H] (hydrogen atom),113.4

CSc1cc(C(N)=O)[nH]n1

bond,radicals formed,enthalpy of homolysis (kcal/mol)
C-S,[CH3] (methyl radical) + NC(=O)c1cc([S])n[nH]1,68.6
C-S,C[S] + NC(=O)c1c[c]n[nH]1,91.8
C-C,CSc1c[c][nH]n1 + N[C]=O,109.4
C-N,CSc1cc([C]=O)[nH]n1 + [NH2] (amino radical),101.3
C-H,[CH2]Sc1cc(C(N)=O)[nH]n1 + [H] (hydrogen atom),95.1
C-H,CSc1[c]c(C(N)=O)[nH]n1 + [H] (hydrogen atom),120.5
N-H,CSc1cc(C([NH])=O)[nH]n1 + [H] (hydrogen atom),112.5
N-H,CSC1=N[N]C(C(N)=O)=C1 + [H] (hydrogen atom),95.4

CC(C)(C)c1ccc(N)[nH]1

bond,radicals formed,enthalpy of homolysis (kcal/mol)
C-C,[CH3] (methyl radical) + C[C](C)c1ccc(N)[nH]1,73.7
C-C,C[C](C)C (tert-butyl radical) + Nc1cc[c][nH]1,107.0
C-N,CC(C)(C)c1cc[c][nH]1 + [NH2] (amino radical),108.2
C-H,[CH2]C(C)(C)c1ccc(N)[nH]1 + [H] (hydrogen atom),101.9
C-H,CC(C)(C)c1[c]cc(N)[nH]1 + [H] (hydrogen atom),118.4
C-H,CC(C)(C)c1c[c]c(N)[nH]1 + [H] (hydrogen atom),119.2
N-H,CC(C)(C)c1ccc([NH])[nH]1 + [H] (hydrogen atom),76.9
N-H,CC(C)(C)C1=CC=C(N)[N]1 + [H] (hydrogen atom),76.3

CS(=O)(=O)CCc1cccc(-c2ccccc2)c1

bond,radicals formed,enthalpy of homolysis (kcal/mol)
C-S,[CH3] (methyl radical) + O=[S](=O)CCc1cccc(-c2ccccc2)c1,72.2
C-S,C[S](=O)=O + [CH2]Cc1cccc(-c2ccccc2)c1,74.2
C-C,[CH2]S(C)(=O)=O + [CH2]c1cccc(-c2ccccc2)c1,82.5
C-C,[CH2]CS(C)(=O)=O + [c]1cccc(-c2ccccc2)c1,103.7
C-C,CS(=O)(=O)CCc1c[c]ccc1 + [c]1ccccc1 (phenyl radical),118.7
C-H,[CH2]S(=O)(=O)CCc1cccc(-c2ccccc2)c1 + [H] (hydrogen atom),104.6
C-H,CS(=O)(=O)[CH]Cc1cccc(-c2ccccc2)c1 + [H] (hydrogen atom),100.3
C-H,CS(=O)(=O)C[CH]c1cccc(-c2ccccc2)c1 + [H] (hydrogen atom),88.1
C-H,CS(=O)(=O)CCc1[c]ccc(-c2ccccc2)c1 + [H] (hydrogen atom),112.7
C-H,CS(=O)(=O)CCc1c[c]cc(-c2ccccc2)c1 + [H] (hydrogen atom),112.6
C-H,CS(=O)(=O)CCc1cc[c]c(-c2ccccc2)c1 + [H] (hydrogen atom),112.9
C-H,CS(=O)(=O)CCc1cccc(-c2[c]cccc2)c1 + [H] (hydrogen atom),112.4
C-H,CS(=O)(=O)CCc1cccc(-c2c[c]ccc2)c1 + [H] (hydrogen atom),112.6
C-H,CS(=O)(=O)CCc1cccc(-c2cc[c]cc2)c1 + [H] (hydrogen atom),113.0
C-H,CS(=O)(=O)CCc1[c]c(-c2ccccc2)ccc1 + [H] (hydrogen atom),112.6

FCBr

bond,radicals formed,enthalpy of homolysis (kcal/mol)
C-F,[F] (fluorine atom) + [CH2]Br,109.5
C-Br,[CH2]F + [Br] (bromine atom),69.8
C-H,F[CH]Br + [H] (hydrogen atom),99.6

CS(=O)(=O)N1CCC(Cl)CC1

bond,radicals formed,enthalpy of homolysis (kcal/mol)
C-S,[CH3] (methyl radical) + O=[S](=O)N1CCC(Cl)CC1,73.9
N-S,C[S](=O)=O + ClC1CC[N]CC1,72.7
C-Cl,CS(=O)(=O)N1CC[CH]CC1 + [Cl] (chlorine atom),85.9
C-H,[CH2]S(=O)(=O)N1CCC(Cl)CC1 + [H] (hydrogen atom),103.6
C-H,CS(=O)(=O)N1[CH]CC(Cl)CC1 + [H] (hydrogen atom),95.3
C-H,CS(=O)(=O)N1C[CH]C(Cl)CC1 + [H] (hydrogen atom),100.0
C-H,CS(=O)(=O)N1CC[C](Cl)CC1 + [H] (hydrogen atom),97.3

C=CCCC(N)(N)C#N

bond,radicals formed,enthalpy of homolysis (kcal/mol)
C-C,[CH]=C (vinyl radical) + [CH2]CC(N)(N)C#N,99.9
C-C,[CH2]C=C (allyl radical) + [CH2]C(N)(N)C#N,76.2
C-C,[CH2]CC=C + N#C[C](N)N,73.1
C-N,C=CCC[C](N)C#N + [NH2] (amino radical),73.0
C-C,C=CCC[C](N)N + [C]#N,110.8
C-H,[CH]=CCCC(N)(N)C#N + [H] (hydrogen atom),111.7
C-H,C=[C]CCC(N)(N)C#N + [H] (hydrogen atom),108.1
C-H,C=C[CH]CC(N)(N)C#N + [H] (hydrogen atom),84.7
C-H,C=CC[CH]C(N)(N)C#N + [H] (hydrogen atom),100.5
N-H,C=CCCC([NH])(N)C#N + [H] (hydrogen atom),103.0